## Reaction thermochemistry (calculated, isolated molecules, 298.15 K, ±0.016 to 0.04 eV)

reaction: ΔH (eV); ΔG (eV)
CCC1CC(Br)C(=O)O1 ⇌ CCC1C=CC(=O)O1 + Br: 0.468; 0.005
CCC1CC(Br)C(=O)O1 + N ⇌ CCC1CC(N)C(=O)O1 + Br: 0.048; 0.068
C=Cc1cccc(CC(N)=O)c1 + O[N+](=O)[O-] ⇌ C=Cc1cc(CC(N)=O)ccc1[N+](=O)[O-] + O: -1.105; -1.034
C=Cc1cccc(CC(N)=O)c1 + Cl ⇌ CC(Cl)c1cccc(CC(N)=O)c1: -0.624; -0.146
[SiH3]C=CP + [H][H] ⇌ [SiH3]CCP: -1.250; -0.874
[SiH3]C=CP + Cl ⇌ [SiH3]C(Cl)CP: -0.546; -0.086
CC(=O)OCNS(=O)(=O)c1cccc(CN)c1 + O ⇌ CC(=O)O + NCc1cccc(S(=O)(=O)NCO)c1: 0.157; 0.063
CC(=O)OCNS(=O)(=O)c1cccc(CN)c1 + C ⇌ CC + NCc1cccc(S(=O)(=O)NCOC=O)c1: 0.589; 0.546
C#CCCc1cccc(N)c1 + ClCl ⇌ C#CCCc1cc(N)ccc1Cl + Cl: -1.295; -1.246
C#CCCc1cccc(N)c1 + C ⇌ C#CCC + Cc1cccc(N)c1: 0.130; 0.025
NCCN(C=O)CC=O + OO ⇌ NCCN(CC=O)C(=O)O + O: -3.526; -3.459
NCCN(C=O)CC=O + NO ⇌ NCCN(C=O)CC=NO + O: -0.502; -0.457
OCOc1ncns1 ⇌ O=COc1ncns1 + [H][H]: 0.553; 0.180
OCOc1ncns1 + O[N+](=O)[O-] ⇌ O=[N+]([O-])c1nsc(OCO)n1 + O: -0.947; -0.895
O=[N+]([O-])c1cnc(Cl)cn1 + O[N+](=O)[O-] ⇌ O=[N+]([O-])c1cnc(Cl)c([N+](=O)[O-])n1 + O: -0.802; -0.753
O=[N+]([O-])c1cnc(Cl)cn1 + 3 [H][H] ⇌ Nc1cnc(Cl)cn1 + 2 O: -5.221; -5.072
COC(=O)OCc1ccc(C(F)(F)F)cc1 + ClCl ⇌ COC(=O)OC(Cl)c1ccc(C(F)(F)F)cc1 + Cl: -1.243; -1.228
COC(=O)OCc1ccc(C(F)(F)F)cc1 + C ⇌ COC(=O)OCc1ccc(C)cc1 + FC(F)F: 0.223; 0.108
COc1ccc(O)nc1 + ClCl ⇌ COc1cnc(O)c(Cl)c1 + Cl: -1.160; -1.140
COc1ccc(O)nc1 + O[N+](=O)[O-] ⇌ COc1cnc(O)c([N+](=O)[O-])c1 + O: -1.205; -1.128
CCCC(=O)C=CCC#N + Br ⇌ CCCC(=O)C(Br)CCC#N: -0.664; -0.170
CCCC(=O)C=CCC#N + BrBr ⇌ CCCC(=O)C(Br)C(Br)CC#N: -1.089; -0.550
Nc1nc(Cc2ccccc2)co1 + ClCl ⇌ Nc1nc(Cc2cccc(Cl)c2)co1 + Cl: -1.257; -1.224
Nc1nc(Cc2ccccc2)co1 + O[N+](=O)[O-] ⇌ Nc1nc(Cc2ccccc2)c([N+](=O)[O-])o1 + O: -1.133; -1.052